## Effects of one substituent, calculated (gas phase, 298.15 K, machine-learned potential, ±0.5 kcal/mol)

### Bond dissociation enthalpy

substituent	molecule	product	bond dissociation enthalpy (kcal/mol)
dimethylamino	CCc1ccc2nc(N(C)C)[nH]c2c1	CCc1ccc2c(c1)[N]C(N(C)C)=N2 + [H]	82.0
amino	CCc1ccc2nc(N)[nH]c2c1	CCc1ccc2c(c1)[N]C(N)=N2 + [H]	85.8
acetamido	CCc1ccc2nc(NC(C)=O)[nH]c2c1	CCc1ccc2c(c1)[N]C(NC(C)=O)=N2 + [H]	94.3
chloro	CCc1ccc2nc(Cl)[nH]c2c1	CCc1ccc2c(c1)[N]C(Cl)=N2 + [H]	96.0
isopropyl	CCc1ccc2nc(C(C)C)[nH]c2c1	CCc1ccc2c(c1)[N]C(C(C)C)=N2 + [H]	96.5
ethyl	CCc1ccc2nc(CC)[nH]c2c1	CCC1=Nc2ccc(CC)cc2[N]1 + [H]	96.9
hydroxymethyl	CCc1ccc2nc(CO)[nH]c2c1	CCc1ccc2c(c1)[N]C(CO)=N2 + [H]	97.2
bromo	CCc1ccc2nc(Br)[nH]c2c1	CCc1ccc2c(c1)[N]C(Br)=N2 + [H]	97.5
ethynyl	C#Cc1nc2ccc(CC)cc2[nH]1	C#CC1=Nc2ccc(CC)cc2[N]1 + [H]	97.9
cyano	CCc1ccc2nc(C#N)[nH]c2c1	CCc1ccc2c(c1)[N]C(C#N)=N2 + [H]	99.9
nitro	CCc1ccc2nc([N+](=O)[O-])[nH]c2c1	CCc1ccc2c(c1)[N]C([N+](=O)[O-])=N2 + [H]	101.5
carbamoyl	CCc1ccc2nc(C(N)=O)[nH]c2c1	CCc1ccc2c(c1)[N]C(C(N)=O)=N2 + [H]	105.1

substituent	molecule	product	bond dissociation enthalpy (kcal/mol)
4-methoxyphenyl	COc1ccc(C(O)CC2CCC2)cc1	COc1ccc([CH]CC2CCC2)cc1 + [OH]	84.9
trimethylsilyl	C[Si](C)(C)C(O)CC1CCC1	C[Si](C)(C)[CH]CC1CCC1 + [OH]	88.8
H	(2-hydroxyethyl)cyclobutane, OCCC1CCC1	[OH] + [CH2]CC1CCC1	94.1
amino	NC(O)CC1CCC1	N[CH]CC1CCC1 + [OH]	94.5
tert-butyl	CC(C)(C)C(O)CC1CCC1	CC(C)(C)[CH]CC1CCC1 + [OH]	95.5
allyl	C=CCC(O)CC1CCC1	C=CC[CH]CC1CCC1 + [OH]	96.4
2-hydroxyethyl	OCCC(O)CC1CCC1	OCC[CH]CC1CCC1 + [OH]	96.8

### Proton affinity

substituent	molecule	product	proton affinity (kcal/mol)
methylsulfonyl	CS(=O)(=O)c1ccc(CO)nn1	CS(=O)(=O)c1ccc(CO)n[nH+]1	214.5
chloro	OCc1ccc(Cl)nn1	OCc1ccc(Cl)[nH+]n1	216.3
carboxy	O=C(O)c1ccc(CO)nn1	O=C(O)c1ccc(CO)n[nH+]1	217.1
carbamoyl	NC(=O)c1ccc(CO)nn1	NC(=O)c1ccc(CO)n[nH+]1	217.5
hydroxy	OCc1ccc(O)nn1	OCc1ccc(O)[nH+]n1	217.9
mercapto	OCc1ccc(S)nn1	OCc1ccc(S)[nH+]n1	219.9
acetoxy	CC(=O)Oc1ccc(CO)nn1	CC(=O)Oc1ccc(CO)n[nH+]1	224.8
cyclopropyl	OCc1ccc(C2CC2)nn1	OCc1ccc(C2CC2)[nH+]n1	226.5
amino	Nc1ccc(CO)nn1	Nc1ccc(CO)n[nH+]1	227.2
acetamido	CC(=O)Nc1ccc(CO)nn1	CC(=O)Nc1ccc(CO)n[nH+]1	228.2
phenyl	OCc1ccc(-c2ccccc2)nn1	OCc1ccc(-c2ccccc2)[nH+]n1	228.4
benzyl	OCc1ccc(Cc2ccccc2)nn1	OCc1ccc(Cc2ccccc2)[nH+]n1	230.6